## Enthalpies of isomers (calculated, isolated molecules, 298.15 K)

### C3H9ClO2Si (±0.17 kcal/mol)

isomer: relative enthalpy (kcal/mol)
O[C@@H](CCl)[C@H](O)[SiH3]: 0.0
O[C@H]([SiH3])[C@H](O)CCl: 0.0

### C14H20N4O2S (±0.3 kcal/mol)

C[C@H](c1cnnnc1)[C@H]1CS[C@@H]2COC[C@H](C(N)=O)C[C@@H]12: 6.2
C[C@H](c1cnnnc1)[C@H]1CS[C@@H]2COC[C@@H](C(N)=O)C[C@@H]12: 5.5
C[C@H](c1cnnnc1)[C@@H]1CS[C@H]2COC[C@@H](C(N)=O)C[C@@H]12: 1.8
C[C@H](c1cnnnc1)[C@H]1CS[C@H]2COC[C@@H](C(N)=O)C[C@H]12: 0.0

### C15H20O (±0.3 kcal/mol)

CC(=O)C/C=C\c1cccc(C(C)(C)C)c1: 0.2
CC(=O)C/C=C/c1cccc(C(C)(C)C)c1: 0.0

### C12H17NO2S2 (±0.7 kcal/mol)

CC(C)(C)CSSCc1ccc([N+](=O)[O-])cc1: 46.2
O=S(=O)(Nc1ccccc1)[C@H]1CCCCCS1: 0.0

### C6H10FNO (±0.19 kcal/mol)

CC(=O)N[C@H]1C[C@@H]1CF: 0.3
CC(=O)N[C@H]1C[C@H]1CF: 0.0

### C14H16O (±0.2 kcal/mol)

C=C[C@H]1C[C@H](c2ccccc2)CCC1=O: 1.0
C=C[C@H]1C[C@@H](c2ccccc2)CCC1=O: 0.0

### C16H20N2OS2 (±0.3 kcal/mol)

CCO[C@H]1C[C@H]2SC[C@@H](NCc3ccc4scnc4c3)[C@@H]21: 18.8
CCO[C@H]1C[C@@H]2SC[C@H](NCc3ccc4scnc4c3)[C@H]12: 2.2
CCO[C@H]1C[C@H]2SC[C@H](NCc3ccc4scnc4c3)[C@H]21: 0.0

### C12H28N2O2Si2 (±0.3 kcal/mol)

C[Si](C)(C)[C@H]1CCN[C@H]([Si](C)(C)C)C[C@@H]1[N+](=O)[O-]: 1.7
C[Si](C)(C)[C@H]1CCN[C@H]([Si](C)(C)C)C[C@H]1[N+](=O)[O-]: 1.3
C[Si](C)(C)[C@H]1C[C@@H]([N+](=O)[O-])[C@@H]([Si](C)(C)C)CCN1: 0.7
C[Si](C)(C)[C@H]1C[C@H]([N+](=O)[O-])[C@@H]([Si](C)(C)C)CCN1: 0.0